Tautomers (computed, gas phase, 298.15 K, ±0.3 kcal/mol):

{"tautomer_a": "CSCC(=O)S", "tautomer_b": "CSCC(O)=S", "delta_h_a_to_b_kcal_per_mol": 4.3, "delta_g_a_to_b_kcal_per_mol": 4.5}
{"tautomer_a": "CSCC(=O)S", "tautomer_b": "CSC=C(O)S", "delta_h_a_to_b_kcal_per_mol": 16.6, "delta_g_a_to_b_kcal_per_mol": 16.4}
{"tautomer_a": "N#CCC(=O)S", "tautomer_b": "N#CC=C(O)S", "delta_h_a_to_b_kcal_per_mol": 11.2, "delta_g_a_to_b_kcal_per_mol": 11.6}
{"tautomer_a": "N#CCC(=O)S", "tautomer_b": "N#CCC(O)=S", "delta_h_a_to_b_kcal_per_mol": 4.5, "delta_g_a_to_b_kcal_per_mol": 4.9}
{"tautomer_a": "NCC(=O)S", "tautomer_b": "NCC(O)=S", "delta_h_a_to_b_kcal_per_mol": 4.4, "delta_g_a_to_b_kcal_per_mol": 5.2}
{"tautomer_a": "NCC(=O)S", "tautomer_b": "NC=C(O)S", "delta_h_a_to_b_kcal_per_mol": 12.8, "delta_g_a_to_b_kcal_per_mol": 13.2}
{"tautomer_a": "NCC(=O)S", "tautomer_b": "N=CC(O)S", "delta_h_a_to_b_kcal_per_mol": 12.8, "delta_g_a_to_b_kcal_per_mol": 13.6}
{"tautomer_a": "O=C(S)CB(O)O", "tautomer_b": "OB(O)CC(O)=S", "delta_h_a_to_b_kcal_per_mol": 5.0, "delta_g_a_to_b_kcal_per_mol": 5.2}
{"tautomer_a": "O=C(S)CB(O)O", "tautomer_b": "OB(O)C=C(O)S", "delta_h_a_to_b_kcal_per_mol": 12.7, "delta_g_a_to_b_kcal_per_mol": 12.6}